**Geometry (computed, gas phase, Å, at the energy minimum)**

COC(=O)c1ccc2ccc(Br)nc2c1, C11H8BrNO2:

Rotational constants (GHz): 1.063, 0.190, 0.162

23
C11H8BrNO2
C -0.3890 -3.3093 2.9881
O -0.4437 -2.3093 1.9647
C 0.6410 -1.5270 1.9006
O 1.5916 -1.6435 2.6344
C 0.5426 -0.5002 0.8277
C 1.6416 0.3747 0.6619
C 1.6103 1.3423 -0.3057
C 0.4794 1.4766 -1.1453
C 0.3857 2.4574 -2.1625
C -0.7405 2.5251 -2.9320
C -1.7726 1.5911 -2.6645
Br -3.3322 1.6931 -3.7378
N -1.7432 0.6741 -1.7513
C -0.6177 0.6005 -0.9759
C -0.5686 -0.3933 0.0250
H 0.4493 -3.9787 2.8149
H -0.2780 -2.8434 3.9634
H -1.3289 -3.8439 2.9211
H 2.4940 0.2559 1.3143
H 2.4468 2.0149 -0.4400
H 1.2062 3.1444 -2.3217
H -0.8603 3.2527 -3.7189
H -1.4137 -1.0542 0.1396

COC(=O)c1ccc2ccc(C#N)nc2c1, C12H8N2O2:

Rotational constants (GHz): 1.229, 0.275, 0.225

24
C12H8N2O2
C 2.0126 -2.3978 -3.4107
O 1.4306 -1.5365 -2.4248
C 0.8219 -2.1783 -1.4215
O 0.7572 -3.3799 -1.3358
C 0.2332 -1.2453 -0.4212
C -0.4444 -1.8174 0.6840
C -1.0054 -1.0161 1.6395
C -0.9153 0.3936 1.5336
C -1.4741 1.2729 2.4876
C -1.3456 2.6225 2.3102
C -0.6503 3.0834 1.1656
C -0.5132 4.5086 0.9713
N -0.4316 5.6579 0.8619
N -0.1121 2.3067 0.2512
C -0.2387 0.9636 0.4262
C 0.3359 0.1172 -0.5514
H 1.2455 -3.0148 -3.8705
H 2.7609 -3.0397 -2.9541
H 2.4644 -1.7369 -4.1404
H -0.5028 -2.8940 0.7462
H -1.5244 -1.4466 2.4853
H -1.9968 0.8718 3.3452
H -1.7550 3.3356 3.0095
H 0.8475 0.5694 -1.3869

COC(=O)c1ccc2ccc(C(N)=O)cc2n1, C12H10N2O3:

Rotational constants (GHz): 1.051, 0.234, 0.192

27
C12H10N2O3
C 2.2942 -2.8319 3.4038
O 1.6501 -2.0039 2.4292
C 2.4396 -1.6309 1.4268
O 3.6003 -1.9484 1.3200
C 1.7455 -0.7597 0.4207
C 2.5198 -0.2852 -0.6648
C 1.9176 0.5153 -1.5956
C 0.5499 0.8378 -1.4472
C -0.1565 1.6642 -2.3555
C -1.4810 1.9400 -2.1556
C -2.1707 1.3931 -1.0446
C -3.6176 1.7525 -0.9011
N -4.3574 0.9612 -0.0749
O -4.0922 2.7136 -1.4764
C -1.5054 0.5973 -0.1452
C -0.1324 0.3039 -0.3271
N 0.4734 -0.4869 0.5989
H 2.6537 -3.7479 2.9425
H 1.5346 -3.0461 4.1458
H 3.1333 -2.3051 3.8504
H 3.5595 -0.5670 -0.7254
H 2.4702 0.9046 -2.4403
H 0.3687 2.0760 -3.2070
H -2.0329 2.5788 -2.8292
H -5.3459 1.1366 -0.0620
H -4.0394 0.0448 0.1751
H -1.9790 0.1932 0.7387

COC(=O)c1ccc2ccc(C)nc2c1, C12H11NO2:

Rotational constants (GHz): 1.455, 0.324, 0.266

26
C12H11NO2
C -1.5282 1.4602 -4.4064
O -1.0632 1.0984 -3.1022
C -1.2606 -0.1893 -2.7852
O -1.7876 -0.9817 -3.5280
C -0.7613 -0.5285 -1.4263
C -0.9240 -1.8635 -0.9869
C -0.4817 -2.2350 0.2541
C 0.1397 -1.2907 1.1058
C 0.6186 -1.6117 2.3987
C 1.2032 -0.6350 3.1509
C 1.3220 0.6829 2.6260
C 1.9624 1.7539 3.4565
N 0.8903 1.0118 1.4303
C 0.3017 0.0432 0.6664
C -0.1606 0.4079 -0.6178
H -2.5996 1.2963 -4.4833
H -1.2905 2.5115 -4.5171
H -1.0224 0.8680 -5.1642
H -1.3994 -2.5693 -1.6517
H -0.6006 -3.2540 0.5982
H 0.5167 -2.6225 2.7714
H 1.5810 -0.8444 4.1422
H 1.4144 1.8952 4.3884
H 2.9848 1.4793 3.7170
H 1.9730 2.6880 2.9038
H -0.0283 1.4292 -0.9406